Proton affinities (computed, isolated molecules, 298.15 K, ±2 kJ/mol)

OC1CCCC(C2CC2)O1:

| ion formed | atom | proton affinity (kJ/mol) |
| --- | --- | --- |
| OC1CCCC(C2CC2)[OH+]1 | O | 860 |

CC(=O)OC(=O)C=O:

| ion formed | atom | proton affinity (kJ/mol) |
| --- | --- | --- |
| CC(=[OH+])OC(=O)C=O | O | 782 |

CS(=O)(=O)c1cnccc1F:

| ion formed | atom | proton affinity (kJ/mol) |
| --- | --- | --- |
| CS(=O)(=O)c1c[nH+]ccc1F | N | 888 |
| CS(=O)(=[OH+])c1cnccc1F | O | 800 |

O=C(COO)CC1CC1:

| ion formed | atom | proton affinity (kJ/mol) |
| --- | --- | --- |
| OOCC(=[OH+])CC1CC1 | O | 838 |

C#CC(=O)C=CC=C:

| ion formed | atom | proton affinity (kJ/mol) |
| --- | --- | --- |
| C#CC(=[OH+])C=CC=C | O | 861 |